Reaction energies (computed, isolated molecules, 298.15 K, machine-learned potential, ±0.8 kcal/mol):

reaction: type; heat of reaction (kcal/mol)
CCc1ccc2ccc(C)nc2c1 + chlorine (ClCl) ⇌ CCc1ccc2cc(Cl)c(C)nc2c1 + hydrogen chloride (Cl): chlorination of the aromatic ring; -29.2
CCc1ccc2ccc(C)nc2c1 + nitric acid (O[N+](=O)[O-]) ⇌ CCc1ccc2cc([N+](=O)[O-])c(C)nc2c1 + water (O): nitration of the aromatic ring with nitric acid; -27.1
CCc1ccc2ccc(C)nc2c1 + methane (C) ⇌ ethane (CC) + Cc1ccc2ccc(C)nc2c1: exchange of groups with methane; 2.6
CCc1ccc2ccc(C)nc2c1 + chlorine (ClCl) ⇌ CCc1ccc2ccc(C)nc2c1Cl + hydrogen chloride (Cl): chlorination of the aromatic ring; -27.9
CCc1ccc2ccc(C3CC3)cc2n1 + nitric acid (O[N+](=O)[O-]) ⇌ CCc1nc2cc(C3CC3)ccc2cc1[N+](=O)[O-] + water (O): nitration of the aromatic ring with nitric acid; -27.0
CCc1ccc2ccc(C3CC3)cc2n1 + hydrogen ([H][H]) ⇌ CCCc1ccc2ccc(CC)nc2c1: opening of the three-membered ring with hydrogen; -35.7
CCc1ccc2ccc(C3CC3)cc2n1 + chlorine (ClCl) ⇌ CCc1ccc2ccc(C3CC3)c(Cl)c2n1 + hydrogen chloride (Cl): chlorination of the aromatic ring; -26.7
CCc1ccc2ccc(C3CC3)cc2n1 + chlorine (ClCl) ⇌ CCc1nc2cc(C3CC3)ccc2cc1Cl + hydrogen chloride (Cl): chlorination of the aromatic ring; -29.1
CCc1ccc2ccc(C3CC3)nc2c1 + nitric acid (O[N+](=O)[O-]) ⇌ CCc1cc([N+](=O)[O-])c2ccc(C3CC3)nc2c1 + water (O): nitration of the aromatic ring with nitric acid; -26.2
CCc1ccc2ccc(C3CC3)nc2c1 + nitric acid (O[N+](=O)[O-]) ⇌ CCc1ccc2c([N+](=O)[O-])cc(C3CC3)nc2c1 + water (O): nitration of the aromatic ring with nitric acid; -26.0
CCc1ccc2ccc(C3CC3)nc2c1 + chlorine (ClCl) ⇌ CCc1cc(Cl)c2ccc(C3CC3)nc2c1 + hydrogen chloride (Cl): chlorination of the aromatic ring; -29.2
CCc1ccc2ccc(C3CC3)nc2c1 + methane (C) ⇌ ethane (CC) + Cc1ccc2ccc(C3CC3)nc2c1: exchange of groups with methane; 2.5
CCc1ccc2ccc(C=O)nc2c1 + chlorine (ClCl) ⇌ CC(Cl)c1ccc2ccc(C=O)nc2c1 + hydrogen chloride (Cl): chlorination of a saturated carbon; -29.9
CCc1ccc2ccc(C=O)nc2c1 + hydrogen ([H][H]) ⇌ CCc1ccc2ccc(CO)nc2c1: hydrogenation of the C=O bond; -18.0
CCc1ccc2ccc(C=O)nc2c1 + hydrogen peroxide (OO) ⇌ CCc1ccc2ccc(C(=O)O)nc2c1 + water (O): oxidation of the C(=O)-H group with hydrogen peroxide; -88.1
CCc1ccc2ccc(C=O)nc2c1 + nitric acid (O[N+](=O)[O-]) ⇌ CCc1ccc2c([N+](=O)[O-])cc(C=O)nc2c1 + water (O): nitration of the aromatic ring with nitric acid; -24.3
CCc1ccc2ccc(CC)nc2c1 + methane (C) ⇌ ethane (CC) + CCc1ccc2ccc(C)nc2c1: exchange of groups with methane; 2.5
CCc1ccc2ccc(CC)nc2c1 + methane (C) ⇌ ethane (CC) + CCc1ccc2ccc(C)cc2n1: exchange of groups with methane; 2.5
CCc1ccc2ccc(CC)nc2c1 + chlorine (ClCl) ⇌ CCc1ccc2cc(Cl)c(CC)nc2c1 + hydrogen chloride (Cl): chlorination of the aromatic ring; -28.9
CCc1ccc2ccc(CC)nc2c1 + nitric acid (O[N+](=O)[O-]) ⇌ CCc1ccc2cc([N+](=O)[O-])c(CC)nc2c1 + water (O): nitration of the aromatic ring with nitric acid; -26.9
CCc1ccc2ccc(CN)nc2c1 + nitric acid (O[N+](=O)[O-]) ⇌ CCc1cc2nc(CN)ccc2cc1[N+](=O)[O-] + water (O): nitration of the aromatic ring with nitric acid; -27.6
CCc1ccc2ccc(CN)nc2c1 + chlorine (ClCl) ⇌ CCc1ccc2ccc(C(N)Cl)nc2c1 + hydrogen chloride (Cl): chlorination of a saturated carbon; -34.8
CCc1ccc2ccc(CN)nc2c1 + methane (C) ⇌ ethane (CC) + Cc1ccc2ccc(CN)nc2c1: exchange of groups with methane; 2.5
CCc1ccc2ccc(CN)nc2c1 + nitric acid (O[N+](=O)[O-]) ⇌ CCc1ccc2cc([N+](=O)[O-])c(CN)nc2c1 + water (O): nitration of the aromatic ring with nitric acid; -26.9